Vibrations of C=CC[C@H](C=C)C[C@H](C=C)CC=C, C13H20, computed (gas phase, harmonic)

Harmonic vibrations (cm^-1): 18, 42, 53, 65, 75, 80, 87, 120, 179, 203, 226, 279, 294, 319, 343, 375, 391, 428, 464, 493, 545, 650, 657, 699, 733, 815, 843, 886, 910, 934, 935, 936, 937, 940, 956, 963, 1015, 1020, 1023, 1023, 1032, 1042, 1051, 1086, 1135, 1143, 1167, 1195, 1216, 1260, 1273, 1289, 1291, 1314, 1317, 1325, 1327, 1334, 1350, 1367, 1375, 1398, 1457, 1458, 1463, 1466, 1485, 1490, 1495, 1689, 1690, 1692, 1693, 3014, 3018, 3031, 3042, 3047, 3074, 3078, 3082, 3123, 3132, 3139, 3140, 3140, 3142, 3150, 3158, 3231, 3232, 3232, 3234
Zero-point energy: 770.1 kJ/mol
Entropy at 298.15 K (vibrations below 60 cm^-1 counted as 60): 529.3 J/(mol K)
Rotational constants (GHz): 0.858, 0.514, 0.429